**Conformers, calculated (gas phase, atoms numbered as in the SMILES, hydrogens last, from a machine-learned potential, ±0.1 kcal/mol)**

C#C/C(O)=C\C(=O)Cc1ccc(C(F)(F)F)cc1

| conformer | shape | energy above the lowest (kcal/mol) |
| --- | --- | --- |
| 1 | C2-C3-O4-H20 0°; C3-C5-C6-O7 1°; C5-C6-C8-C9 -72°; C6-C8-C9-C10 -62°; C11-C12-C13-F14 36° | 0.00 |
| 2 | C2-C3-O4-H20 0°; C3-C5-C6-O7 2°; C5-C6-C8-C9 -69°; C6-C8-C9-C10 115°; C11-C12-C13-F14 -149° | 0.00 |
| 3 | C2-C3-O4-H20 1°; C3-C5-C6-O7 -2°; C5-C6-C8-C9 70°; C6-C8-C9-C10 -117°; C11-C12-C13-F14 -22° | 0.01 |
| 4 | C2-C3-O4-H20 1°; C3-C5-C6-O7 2°; C5-C6-C8-C9 69°; C6-C8-C9-C10 -116°; C11-C12-C13-F14 -86° | 0.02 |

C#C/C(O)=C/C(=O)Cc1ccc(C)cc1

| conformer | shape | energy above the lowest (kcal/mol) |
| --- | --- | --- |
| 1 | C2-C3-O4-H17 -180°; C3-C5-C6-O7 1°; C5-C6-C8-C9 -68°; C6-C8-C9-C10 114°; hydrogen bond O4-H···O7 1.67 Å | 0.00 |
| 2 | C2-C3-O4-H17 180°; C3-C5-C6-O7 0°; C5-C6-C8-C9 -64°; C6-C8-C9-C10 112°; hydrogen bond O4-H···O7 1.67 Å | 0.01 |
| 3 | C2-C3-O4-H17 -180°; C3-C5-C6-O7 0°; C5-C6-C8-C9 -75°; C6-C8-C9-C10 109°; hydrogen bond O4-H···O7 1.66 Å | 0.05 |
| 4 | C2-C3-O4-H17 180°; C3-C5-C6-O7 1°; C5-C6-C8-C9 -54°; C6-C8-C9-C10 -65°; hydrogen bond O4-H···O7 1.66 Å | 0.05 |
| 5 | C2-C3-O4-H17 180°; C3-C5-C6-O7 1°; C5-C6-C8-C9 -45°; C6-C8-C9-C10 -68°; hydrogen bond O4-H···O7 1.66 Å | 0.10 |

C#C/C(O)=C/C(=O)Cc1cccs1

| conformer | shape | energy above the lowest (kcal/mol) |
| --- | --- | --- |
| 1 | C2-C3-O4-H15 180°; C3-C5-C6-O7 -1°; C5-C6-C8-C9 40°; C6-C8-C9-C10 -109°; hydrogen bond O4-H···O7 1.66 Å | 0.00 |
| 2 | C2-C3-O4-H15 180°; C3-C5-C6-O7 -1°; C5-C6-C8-C9 53°; C6-C8-C9-C10 -109°; hydrogen bond O4-H···O7 1.67 Å | 0.05 |
| 3 | C2-C3-O4-H15 180°; C3-C5-C6-O7 -1°; C5-C6-C8-C9 51°; C6-C8-C9-C10 72°; hydrogen bond O4-H···O7 1.67 Å | 0.24 |
| 4 | C2-C3-O4-H15 180°; C3-C5-C6-O7 0°; C5-C6-C8-C9 71°; C6-C8-C9-C10 68°; hydrogen bond O4-H···O7 1.67 Å | 0.28 |

C#C/C(O)=C\C(=O)Cc1cccs1

| conformer | shape | energy above the lowest (kcal/mol) |
| --- | --- | --- |
| 1 | C2-C3-O4-H15 0°; C3-C5-C6-O7 0°; C5-C6-C8-C9 -60°; C6-C8-C9-C10 -62° | 0.00 |
| 2 | C2-C3-O4-H15 0°; C3-C5-C6-O7 3°; C5-C6-C8-C9 -65°; C6-C8-C9-C10 -62° | 0.00 |
| 3 | C2-C3-O4-H15 0°; C3-C5-C6-O7 3°; C5-C6-C8-C9 -60°; C6-C8-C9-C10 -65° | 0.00 |

C#C/C(O)=C/C(=O)Cc1ccncc1

| conformer | shape | energy above the lowest (kcal/mol) |
| --- | --- | --- |
| 1 | C2-C3-O4-H16 180°; C3-C5-C6-O7 0°; C5-C6-C8-C9 -77°; C6-C8-C9-C10 114°; hydrogen bond O4-H···O7 1.67 Å | 0.00 |
| 2 | C2-C3-O4-H16 180°; C3-C5-C6-O7 0°; C5-C6-C8-C9 -74°; C6-C8-C9-C10 -66°; hydrogen bond O4-H···O7 1.67 Å | 0.00 |
| 3 | C2-C3-O4-H16 180°; C3-C5-C6-O7 0°; C5-C6-C8-C9 -77°; C6-C8-C9-C10 -55°; hydrogen bond O4-H···O7 1.66 Å | 0.06 |
| 4 | C2-C3-O4-H16 180°; C3-C5-C6-O7 0°; C5-C6-C8-C9 -45°; C6-C8-C9-C10 -62°; hydrogen bond O4-H···O7 1.66 Å | 0.17 |
| 5 | C2-C3-O4-H16 180°; C3-C5-C6-O7 0°; C5-C6-C8-C9 168°; C6-C8-C9-C10 -95°; hydrogen bond O4-H···O7 1.67 Å | 0.82 |

C#CCC(=O)/C=C(/O)C(F)F

| conformer | shape | energy above the lowest (kcal/mol) |
| --- | --- | --- |
| 1 | C2-C3-C4-O5 -134°; C3-C4-C6-C7 -178°; C6-C7-O8-H16 -173°; C6-C7-C9-F10 155° | 0.00 |
| 2 | C2-C3-C4-O5 137°; C3-C4-C6-C7 -171°; C6-C7-O8-H16 -173°; C6-C7-C9-F10 155° | 0.06 |